**Electron affinities of radicals, computed (gas phase, 298.15 K, from a machine-learned potential, ±2 kJ/mol)**

radical: anion | electron affinity (kJ/mol)
[O]C=Cc1cccs1: [O-]C=Cc1cccs1 | 192.3
[O]CC=CC(F)(F)F: [O-]CC=CC(F)(F)F | 240.6
[O]CC=COC(F)(F)F: [O-]CC=COC(F)(F)F | 229.8
[O]CC=Cc1ccccc1: [O-]CC=Cc1ccccc1 | 211.1
[O]CC=Cc1ccco1: [O-]CC=Cc1ccco1 | 208.3
[O]CC=Cc1ccncc1: [O-]CC=Cc1ccncc1 | 233.2
[O]CCC=CC(F)(F)F: [O-]CCC=CC(F)(F)F | 223.9
[O]CCC=CC1CC1: [O-]CCC=CC1CC1 | 189.6
[O]CCC=Cc1ccncc1: [O-]CCC=Cc1ccncc1 | 226.7
[O]OC=CCc1ccccc1: [O-]OC=CCc1ccccc1 | 181.2
[S]C=CC1CC1: [S-]C=CC1CC1 | 204.3